**Calculated bonds broken and formed (isolated molecules, 298.15 K, bond dissociation enthalpies in kJ/mol, from a machine-learned potential, ±2 kJ/mol)**

CN(CC(C)(C)C)C(=O)CC(=O)O + C (methane) -> CCC(C)(C)C + CNC(=O)CC(=O)O: ΔH -4.6 kJ/mol
  broken: C-N in CN(CC(C)(C)C)C(=O)CC(=O)O 385.1, C-H in C (methane) 438.0
  formed: C-C in CCC(C)(C)C 373.2, N-H in CNC(=O)CC(=O)O 454.5

CN(CC(C)(C)C)C(=O)CC(C)(C)C + [H][H] (hydrogen) -> CN(C)C(=O)CC(C)(C)C + CC(C)C (isobutane): ΔH -24.5 kJ/mol
  broken: C-C in CN(CC(C)(C)C)C(=O)CC(C)(C)C 327.9, H-H in [H][H] (hydrogen) 435.4
  formed: C-H in CN(C)C(=O)CC(C)(C)C 382.9, C-H in CC(C)C (isobutane) 404.9

CN(CC(C)(C)C)C(=O)CC=O + OO (hydrogen peroxide) -> CC(C)(C)O (tert-butanol) + CN(CO)C(=O)CC=O: ΔH -242.3 kJ/mol
  broken: C-C in CN(CC(C)(C)C)C(=O)CC=O 332.9, O-O in OO (hydrogen peroxide) 209.5
  formed: C-O in CC(C)(C)O (tert-butanol) 402.1, C-O in CN(CO)C(=O)CC=O 382.6